**Tautomers (computed, isolated molecules, 298.15 K, from a machine-learned potential, ±1.9 kJ/mol)**

| tautomer A | tautomer B | ΔH (A to B) (kJ/mol) | ΔG (A to B) (kJ/mol) |
| --- | --- | --- | --- |
| C#CC(N)=C(O)NCC(C)=O | C#CC(N)C(=O)NCC(C)=O | -66 | -68 |
| C#CC(=N)C(O)NC=C(C)O | C#CC(N)C(=O)NCC(C)=O | -123 | -129 |
| C#CC(N)C(O)=NCC(=C)O | C#CC(N)C(=O)NCC(C)=O | -103 | -109 |
| C#CC(N)=C(O)NC=C(C)O | C#CC(N)C(=O)NCC(C)=O | -91 | -92 |
| C=C(O)OCCCCCC(F)(F)F | CC(=O)OCCCCCC(F)(F)F | -107 | -107 |
| COCC(O)=CC(=O)O | COCC(=O)CC(=O)O | 8 | 5 |
| COC=C(O)CC(=O)O | COCC(=O)CC(=O)O | -36 | -37 |
| COC=C(O)C=C(O)O | COCC(=O)CC(=O)O | -101 | -102 |
| COCC(=O)C=C(O)O | COCC(=O)CC(=O)O | -20 | -24 |
| N#CCOC(O)C(O)=S | N#CCOC(=O)C(O)S | -39 | -43 |
| N#CCOC(O)=C(O)S | N#CCOC(=O)C(O)S | -93 | -93 |
| N#CCOC(O)C(=O)S | N#CCOC(=O)C(O)S | -22 | -24 |
| [N-]=[NH+]Nc1ccc(C2=CC2)cc1 | [N-]=[N+]=Nc1ccc(C2CC2)cc1 | -259 | -252 |
| [N-]=[NH+]N=C1C=CC(=C2CC2)C=C1 | [N-]=[N+]=Nc1ccc(C2CC2)cc1 | -268 | -265 |